# Computed tautomeric equilibria (isolated molecules, 298.15 K, ±0.009 eV)

tautomer A	tautomer B	ΔH (A to B) (eV)	ΔG (A to B) (eV)
N=CNN	NC=NN	-0.158	-0.149